Isomers, calculated (gas phase, 298.15 K, machine-learned potential, ±0.013 eV):

C15H24N2S:

| isomer | ΔH relative to the lowest isomer listed (eV) |
| --- | --- |
| NC[C@@H]1[C@H](N)C[C@@]2(C#C[C@@H]3CCCCS3)CC[C@H]12 | 0.961 |
| NC[C@@H]1[C@H](N)C[C@]2(C#C[C@@H]3CCCCS3)CC[C@@H]12 | 0.826 |
| NC[C@@H]1[C@@H](N)C[C@@]2(C#C[C@@H]3CCCCS3)CC[C@@H]12 | 0.015 |
| NC[C@@H]1[C@@H](N)C[C@@]2(C#C[C@H]3CCCCS3)CC[C@@H]12 | 0.000 |

C12H26N3O4P:

| isomer | ΔH relative to the lowest isomer listed (eV) |
| --- | --- |
| CO/C(=N/O)[C@@]1(C)CC[C@@]([C@H](O)CO)(P(C)C)[C@H]1NN | 0.209 |
| CO/C(=N/O)[C@@]1(C)CC[C@]([C@@H](O)CO)(P(C)C)[C@H]1NN | 0.138 |
| CO/C(=N/O)[C@@]1(C)CC[C@@]([C@@H](O)CO)(P(C)C)[C@H]1NN | 0.081 |
| CO/C(=N/O)[C@@]1(C)CC[C@]([C@H](O)CO)(P(C)C)[C@@H]1NN | 0.000 |

C7H12O4:

| isomer | ΔH relative to the lowest isomer listed (eV) |
| --- | --- |
| C=CCOC(=O)OCCOC | 0.624 |
| CCCOC(=O)OC[C@@H]1CO1 | 0.546 |
| O=C(OCCO)OCC1CC1 | 0.332 |
| O=C(OCO)OCC1CCC1 | 0.000 |